A relaxed molecule, computed positions (Å). Atoms in no particular order

atom	x (Å)	y (Å)	z (Å)
C1	-1.89	-0.14	-0.24
C2	1.63	0.14	0.92
N3	-0.75	-0.17	0.63
H4	2.32	-0.58	0.47
C5	1.68	0.89	-1.76
C6	1.41	-0.21	2.38
H7	2.10	1.77	-1.27
O8	0.44	0.52	-1.18
H9	0.69	0.71	4.05
F10	-2.46	-2.36	-2.86
O11	-1.80	-1.29	-1.11
H12	2.11	1.12	0.87
C13	0.37	0.16	0.12
F14	-2.21	-0.23	-3.03
F15	-3.86	-1.02	-1.91
H16	-0.30	0.79	2.76
H17	2.38	-0.30	2.86
H18	-1.93	0.77	-0.84
H19	2.40	0.07	-1.72
H20	1.46	1.12	-2.79
C21	-2.57	-1.22	-2.20
N22	0.66	0.85	3.05
H23	-2.79	-0.24	0.36
H24	0.92	-1.19	2.44

Bonds of each atom but hydrogen, with their lengths:
C1: N3 1.43, O11 1.44, H18 1.09, H23 1.09
C2: H4 1.09, C6 1.52, H12 1.09, C13 1.49
N3: C1 1.43, C13 1.27
C5: H7 1.09, O8 1.42, H19 1.09, H20 1.08
C6: C2 1.52, H17 1.09, N22 1.46, H24 1.10
O8: C5 1.42, C13 1.35
F10: C21 1.32
O11: C1 1.44, C21 1.34
C13: C2 1.49, N3 1.27, O8 1.35
F14: C21 1.34
F15: C21 1.34
C21: F10 1.32, O11 1.34, F14 1.34, F15 1.34
N22: C6 1.46, H9 1.01, H16 1.00

Double bond: N3=C13

SMILES: CO/C(CCN)=N\COC(F)(F)F

Atoms in the order of the SMILES: C5, O8, C13, C2, C6, N22, N3, C1, O11, C21, F14, F10, F15